# Geometry, computed (gas phase, Å, at the energy minimum)

## NC[C@H]1CC[C@H](OC(=O)c2cccnc2)[C@@H]2CCOC[C@@]12S, C16H22N2O3S

44
NC[C@H]1CC[C@H](OC(=O)c2cccnc2)[C@@H]2CCOC[C@@]12S
C -2.280 -1.646 2.248
H 1.428 1.502 -2.972
C 1.915 2.410 0.088
C 0.213 -0.897 -1.003
C -1.180 1.043 -1.831
C -1.479 -2.668 1.746
C 0.827 2.368 -2.693
H 3.856 0.686 0.250
H 0.035 -0.284 -3.031
H -0.451 3.619 -3.686
C -1.571 -3.937 2.316
C -0.078 2.051 -1.487
H 3.623 0.394 1.982
H -3.822 -3.506 4.605
H 0.735 -1.801 -1.312
O 2.577 1.951 1.250
C 1.240 0.111 -0.493
H 1.607 3.436 0.282
N -2.398 -4.236 3.317
H -0.457 2.104 -4.270
H -1.410 -1.038 -2.384
H 2.495 -1.335 0.507
S -0.466 1.663 1.168
C -3.137 -1.945 3.296
O 0.343 -3.248 0.329
H -1.868 0.960 -0.988
H -3.775 -1.189 3.729
C -0.610 -0.336 -2.150
H -0.554 2.994 -1.197
C -3.161 -3.245 3.789
H 1.368 -0.498 1.570
H -0.947 -4.735 1.935
C -0.510 -2.453 0.642
H 2.621 2.397 -0.750
H -2.209 -0.650 1.834
C 2.034 -0.368 0.717
H 0.483 1.813 2.099
H 1.954 0.207 -1.322
O -0.706 -1.267 0.045
H 1.531 3.151 -2.413
C 3.113 0.649 1.057
C 0.702 1.539 -0.256
H -1.771 1.407 -2.670
N 0.141 2.826 -3.895

Rotational constants (GHz): 0.474, 0.162, 0.153

## NC[C@H]1CC[C@@H](OC(=O)c2cccnc2)[C@H]2CCOC[C@]12S, C16H22N2O3S

44
NC[C@H]1CC[C@@H](OC(=O)c2cccnc2)[C@H]2CCOC[C@]12S
H -0.421 -2.840 -1.134
C -1.607 -3.334 0.587
H -1.720 0.722 -0.533
H 4.104 -0.633 0.629
H 1.851 -0.043 -2.029
C -1.529 -2.002 1.240
C -1.124 -4.882 -1.158
H -2.825 -4.138 2.155
H 2.708 2.585 0.325
H 1.761 -1.206 0.162
N -2.471 -5.573 0.713
H -0.667 -5.148 -2.100
C -1.125 2.479 0.570
C 0.122 2.731 -0.299
N -0.806 4.688 -1.419
H -1.993 -6.823 -0.845
C -1.869 -5.822 -0.454
H 3.606 0.821 1.513
O -0.649 -1.208 0.616
C 1.030 1.478 -0.417
H 1.119 1.342 1.680
S 0.628 0.489 -1.919
H -1.028 2.748 -2.120
O 3.399 0.853 -0.536
O -2.173 -1.683 2.210
C -0.255 3.353 -1.642
C -0.985 -3.609 -0.627
C 2.490 1.930 -0.530
C -2.337 -4.344 1.212
C 1.965 -0.455 0.923
H -0.918 2.740 1.611
C 0.903 0.638 0.865
H 0.609 3.341 -2.312
H -1.175 5.065 -2.281
H 0.736 3.478 0.220
H -0.672 0.074 2.210
H -0.077 5.321 -1.115
C 3.342 0.141 0.693
C -1.578 1.028 0.506
C -0.519 0.132 1.133
H -2.527 0.884 1.021
H 2.651 2.486 -1.452
H 1.937 -0.956 1.893
H -1.915 3.152 0.239

Rotational constants (GHz): 0.471, 0.150, 0.138

## NC[C@H]1CC[C@@H](OC[C@H]2[C@H](N)[C@H]2/C=C/C=O)c2nncnc2C1, C16H23N5O2

46
NC[C@H]1CC[C@@H](OC[C@H]2[C@H](N)[C@H]2/C=C/C=O)c2nncnc2C1
O 4.392 -2.701 -0.422
H 2.985 3.894 -1.008
H -1.092 -1.158 1.688
H -0.375 3.785 1.902
O -1.443 0.182 -0.737
C -0.843 -2.399 -3.473
H 0.913 2.265 3.291
H -0.684 1.751 4.969
H -0.344 -3.663 -1.756
H 0.251 -0.840 -0.132
H -1.092 3.283 4.205
H 3.625 -1.240 -1.584
C -1.323 -1.745 -2.223
H -2.397 -3.084 -4.582
H 1.500 -1.239 -2.408
H -2.226 -2.175 -1.810
C -0.056 1.911 2.930
C 0.555 2.460 0.569
N -2.411 1.767 3.699
C 0.626 1.217 -0.099
H -0.120 -0.146 3.567
C -0.874 -0.100 1.544
H -3.079 2.158 4.350
N -1.647 -3.458 -4.017
H 1.999 -3.778 -0.763
C -1.058 2.204 4.044
H 1.098 0.161 2.366
H -2.023 0.215 -2.651
H -2.490 0.762 3.781
H -1.424 2.473 1.361
C 2.178 -2.829 -1.252
N 1.412 3.419 0.251
C 2.285 3.123 -0.720
C 0.068 0.401 2.641
H -0.272 0.127 -2.453
C -1.224 -0.251 -2.073
H -1.092 -4.063 -4.607
N 1.547 0.999 -1.031
N 2.395 1.975 -1.368
C -0.411 2.720 1.675
C 1.238 -2.198 -1.973
C -0.318 0.054 0.130
C 3.495 -2.214 -1.078
H -0.294 -1.756 -4.157
C -0.124 -2.692 -2.177
H -1.827 0.424 1.589

Rotational constants (GHz): 0.330, 0.167, 0.146

## NC[C@H]1CC[C@H](Oc2cccc(NN)c2)[C@H]2CCNC[C@H]12, C16H26N4O

47
NC[C@H]1CC[C@H](Oc2cccc(NN)c2)[C@H]2CCNC[C@H]12
C -0.319 -0.784 -1.237
H -1.234 1.638 5.740
H 2.224 -0.635 -2.456
H -2.050 -0.054 7.296
H -0.648 3.036 3.808
H -0.429 -0.087 7.070
C -1.124 -0.208 4.626
H -0.215 2.059 1.607
C 1.618 0.280 -2.520
C -0.133 -1.129 -3.714
C 1.515 0.413 -0.006
H -0.373 -0.563 -4.617
H 1.403 1.924 -3.882
C -1.039 1.178 4.783
H 1.746 1.019 0.870
C -0.878 -0.773 3.375
N 3.401 1.379 -3.967
C 1.999 1.010 -3.812
N -1.279 -0.640 7.008
H -2.368 -0.167 -0.962
H 1.373 2.076 -1.368
C 0.035 0.084 -0.043
C 0.145 -0.147 -2.549
H -0.857 -2.880 -2.969
H -0.940 -1.843 3.230
H 3.989 0.557 -3.920
H 1.729 0.399 -4.673
N -1.215 -2.082 -3.478
C 1.918 1.128 -1.289
H -0.457 0.760 -2.701
C -0.714 1.964 3.686
H -2.072 -1.847 -0.571
H 2.979 1.376 -1.249
H 0.219 -1.731 -1.110
C -0.470 1.414 2.433
H 0.774 -1.700 -3.927
H -3.131 -2.138 -2.655
C -2.280 -1.461 -2.700
C -0.559 0.028 2.284
H -2.606 -0.581 -3.258
N -1.502 -1.047 5.677
C -1.828 -1.062 -1.286
H 3.698 1.995 -3.223
H -1.200 -1.999 5.554
O -0.365 -0.644 1.117
H 2.069 -0.524 0.092
H -0.553 1.007 -0.111

Rotational constants (GHz): 0.609, 0.135, 0.117

## NC[C@H]1CC[C@H](Oc2cccc(NN)c2)[C@H]2CCNC[C@@H]12, C16H26N4O

47
NC[C@H]1CC[C@H](Oc2cccc(NN)c2)[C@H]2CCNC[C@@H]12
H -3.184 -0.208 -1.260
H -1.423 -3.073 0.765
H -0.377 -1.078 -1.952
H 6.920 1.408 0.316
C 2.900 2.416 1.611
H -1.756 -2.680 -2.845
H -0.271 0.479 1.465
H -0.762 -2.047 2.020
C 1.719 1.421 -0.219
H -2.491 -0.259 -2.865
H 0.777 2.548 1.374
H 5.186 -0.040 -1.246
C 4.111 1.945 1.122
C -2.818 -0.431 2.230
H -3.136 0.782 0.497
H -3.427 -3.799 -1.344
N -3.187 -2.820 -1.263
H -3.848 -2.319 -1.841
C -1.651 1.282 -1.612
C -0.680 1.377 -0.433
C -1.823 -2.593 -1.754
C 1.697 2.167 0.962
C -1.430 -2.056 1.152
H -2.324 1.629 1.798
C -2.247 -0.117 -1.809
H -1.180 -3.370 -1.339
C -1.288 -1.218 -1.362
C -2.376 0.670 1.272
C 2.923 0.937 -0.718
H -3.831 -0.239 2.585
H 2.910 0.363 -1.635
H 5.029 2.167 1.645
H -0.706 2.395 -0.033
C 4.124 1.198 -0.059
H 2.892 2.995 2.524
C -0.844 -1.075 0.124
H 6.150 0.201 1.108
C -1.003 0.366 0.659
O 0.626 1.131 -0.976
H -3.413 -1.853 0.873
H 0.232 -1.276 0.119
N -2.765 -1.761 1.646
N 5.316 0.745 -0.630
H -1.097 1.586 -2.499
H -2.452 2.008 -1.473
N 6.442 0.527 0.191
H -2.165 -0.432 3.109

Rotational constants (GHz): 0.577, 0.160, 0.152

## NC[C@H]1CC[C@H](Oc2cccc(NN)c2)[C@@H]2CCNC[C@H]12, C16H26N4O

47
NC[C@H]1CC[C@H](Oc2cccc(NN)c2)[C@@H]2CCNC[C@H]12
C 0.778 -1.244 -2.433
H -0.987 2.112 2.179
C 0.508 -4.037 -2.409
H -2.299 0.143 0.998
H -0.747 0.680 -1.550
C -0.140 -1.858 -1.588
H -2.965 0.439 -0.599
H 1.774 3.415 1.599
O -0.985 -1.207 -0.743
H -2.134 4.274 2.982
H -1.997 2.716 -0.631
H -0.434 -0.095 2.189
H 0.516 -1.311 1.345
C -2.134 0.684 0.064
C -0.272 -3.250 -1.573
N 0.360 -5.425 -2.458
N -2.003 4.691 2.069
H 0.531 2.586 -0.410
H 2.048 -4.033 -3.918
C -0.846 4.097 1.408
C -0.880 2.580 1.196
C 0.375 0.555 0.279
C 0.418 2.071 0.553
H 1.706 -0.347 3.335
H 1.184 -5.900 -2.785
H 2.547 2.067 0.766
H -0.728 4.587 0.436
N 1.625 1.611 2.628
H -3.004 2.503 0.791
H 0.897 -0.173 -2.460
H 2.275 -1.582 -3.925
H 1.273 0.309 -0.298
H 0.084 -5.654 -0.489
H -1.195 -6.065 -1.422
H 2.584 -0.105 1.817
C -2.071 2.183 0.325
C 1.557 -2.050 -3.266
N -0.188 -6.110 -1.356
H -2.849 4.516 1.545
C 1.679 0.175 2.379
H 2.396 1.887 3.219
C 0.457 -0.248 1.578
C 1.675 2.354 1.376
H 0.026 4.365 2.002
C 1.437 -3.426 -3.264
C -0.845 0.203 -0.568
H -1.010 -3.680 -0.912

Rotational constants (GHz): 0.664, 0.141, 0.135